# Conformers, calculated (isolated molecules, atoms numbered as in the SMILES, hydrogens last, from a machine-learned potential, ±0.1 kcal/mol)

## c1cc2c(cn1)C[C@@H]2Oc1ccc(CNc2cnn[nH]2)cc1

conformer: shape | energy above the lowest (kcal/mol)
1: C7-C8-O9-C10 -177°; C8-O9-C10-C11 -180°; C12-C13-C14-N15 45°; C13-C14-N15-C16 74°; C14-N15-C16-C17 138° | 0.00
2: C7-C8-O9-C10 -175°; C8-O9-C10-C11 -2°; C12-C13-C14-N15 39°; C13-C14-N15-C16 74°; C14-N15-C16-C17 144° | 0.04
3: C7-C8-O9-C10 -179°; C8-O9-C10-C11 1°; C12-C13-C14-N15 37°; C13-C14-N15-C16 75°; C14-N15-C16-C17 144° | 0.08
4: C7-C8-O9-C10 76°; C8-O9-C10-C11 176°; C12-C13-C14-N15 -48°; C13-C14-N15-C16 -74°; C14-N15-C16-C17 -133° | 0.23
5: C7-C8-O9-C10 78°; C8-O9-C10-C11 -4°; C12-C13-C14-N15 42°; C13-C14-N15-C16 73°; C14-N15-C16-C17 146° | 0.34

## [N-]=[N+]=CC(=O)Cc1ccc(N)cc1

1: N2-C3-C4-O5 -1°; C3-C4-C6-C7 15°; C4-C6-C7-C8 -93°; C9-C10-N11-H19 157° | 0.00
2: N2-C3-C4-O5 -180°; C3-C4-C6-C7 -78°; C4-C6-C7-C8 118°; C9-C10-N11-H19 26° | 0.97
3: N2-C3-C4-O5 -180°; C3-C4-C6-C7 180°; C4-C6-C7-C8 -93°; C9-C10-N11-H19 156° | 2.89
4: N2-C3-C4-O5 179°; C3-C4-C6-C7 -176°; C4-C6-C7-C8 107°; C9-C10-N11-H19 27° | 3.04

## CCCC(=O)[C@@H](O)C(F)F

1: C1-C2-C3-C4 70°; C2-C3-C4-O5 17°; C3-C4-C6-O7 -179°; C4-C6-O7-H19 2°; C4-C6-C8-F9 75°; hydrogen bond O7-H···O5 1.96 Å | 0.00
2: C1-C2-C3-C4 -178°; C2-C3-C4-O5 10°; C3-C4-C6-O7 -179°; C4-C6-O7-H19 2°; C4-C6-C8-F9 -43°; hydrogen bond O7-H···O5 1.95 Å | 0.02
3: C1-C2-C3-C4 -70°; C2-C3-C4-O5 -18°; C3-C4-C6-O7 172°; C4-C6-O7-H19 7°; C4-C6-C8-F9 78°; hydrogen bond O7-H···O5 1.96 Å | 0.15
4: C1-C2-C3-C4 -73°; C2-C3-C4-O5 -4°; C3-C4-C6-O7 176°; C4-C6-O7-H19 4°; C4-C6-C8-F9 -42°; hydrogen bond O7-H···O5 1.95 Å | 0.19
5: C1-C2-C3-C4 -178°; C2-C3-C4-O5 117°; C3-C4-C6-O7 180°; C4-C6-O7-H19 2°; C4-C6-C8-F9 -42°; hydrogen bond O7-H···O5 1.95 Å | 0.69

## F[C@@H]1CC[C@@H](Nc2cnno2)C1

1: C4-C5-N6-C7 -79°; C5-N6-C7-C8 14° | 0.00
2: C4-C5-N6-C7 63°; C5-N6-C7-C8 171° | 0.82
3: C4-C5-N6-C7 -171°; C5-N6-C7-C8 166° | 0.95
4: C4-C5-N6-C7 64°; C5-N6-C7-C8 -15° | 1.06

## COC(=O)[C@@H]1CCC[C@@H](CN)O1

1: C1-O2-C3-O4 2°; O2-C3-C5-C6 172°; C8-C9-C10-N11 177°; C9-C10-N11-H26 68°; C3 on C5 equatorial; C10 on C9 axial | 0.00
2: C1-O2-C3-O4 0°; O2-C3-C5-C6 -63°; C8-C9-C10-N11 179°; C9-C10-N11-H26 68°; C3 on C5 equatorial; C10 on C9 axial | 0.40
3: C1-O2-C3-O4 0°; O2-C3-C5-C6 -61°; C8-C9-C10-N11 -167°; C9-C10-N11-H26 -165° | 0.79
4: C1-O2-C3-O4 0°; O2-C3-C5-C6 -72°; C8-C9-C10-N11 61°; C9-C10-N11-H26 64° | 0.81
5: C1-O2-C3-O4 2°; O2-C3-C5-C6 147°; C8-C9-C10-N11 -172°; C9-C10-N11-H26 -172° | 0.94